## Computed isomers (gas phase, 298.15 K)

### C8H14N2O2 (±0.9 kJ/mol)

isomer: relative enthalpy (kJ/mol)
- C=C[C@H](CN)C[C@@H](C=C)[N+](=O)[O-]: 3
- C=C[C@H](CN)C[C@H](C=C)[N+](=O)[O-]: 0

### C11H15NS (±2 kJ/mol)

- C=C[C@H](CC)N/C=C\c1cccs1: 127
- CSc1cccc(NCC2CC2)c1: 109
- CN(C)[C@H]1CCC=C1c1cccs1: 99
- CC(C)(C)/C=C/C=N/c1cccs1: 98
- CSN1CC[C@H](c2ccccc2)C1: 66
- CSC/C=C/c1cccc(CN)c1: 61
- SN1CC[C@H](Cc2ccccc2)C1: 59
- CN(C)C(=S)CCc1ccccc1: 25
- c1cc2c([nH]1)CC[C@H]1CCC[C@@H]1S2: 0

### C13H13NO4 (±3 kJ/mol)

- C=C[C@H](O/C=C\c1ccc([N+](=O)[O-])cc1)[C@@H]1CO1: 186
- C=C[C@H](O/C=C\c1ccc([N+](=O)[O-])cc1)C(C)=O: 68
- C=CO[C@H](/C=C/c1ccc([N+](=O)[O-])cc1)C(C)=O: 64
- CC(=O)C/C=C\[C@H](C=O)c1ccc([N+](=O)[O-])cc1: 10
- C=CCCOC(=O)/C=C/c1ccc([N+](=O)[O-])cc1: 0

### C12H16N6O2 (±1.3 kJ/mol)

- NC(=O)c1ncncc1/N=N/[C@H]1CC[C@@H]2NCO[C@H]2C1: 8
- NC(=O)c1ncncc1/N=N/[C@H]1CC[C@H]2NCO[C@H]2C1: 0